Computed effects of one substituent (isolated molecules, 298.15 K, from a machine-learned potential, ±0.6 kcal/mol)

**Bond dissociation enthalpy**

substituent	molecule	product	bond dissociation enthalpy (kcal/mol)
fluoro	OCc1cscc1F	OCc1[c]scc1F + [H]	118.2
methylthio	CSc1cscc1CO	CSc1cs[c]c1CO + [H]	117.1
tert-butyl	CC(C)(C)c1cscc1CO	CC(C)(C)c1cs[c]c1CO + [H]	117.3
formyl	O=Cc1cscc1CO	O=Cc1cs[c]c1CO + [H]	118.2
benzyl	OCc1cscc1Cc1ccccc1	OCc1[c]scc1Cc1ccccc1 + [H]	117.8
isopropyl	CC(C)c1cscc1CO	CC(C)c1cs[c]c1CO + [H]	117.4
hydroxymethyl	OCc1cscc1CO	OCc1[c]scc1CO + [H]	117.6
dimethylamino	CN(C)c1cscc1CO	CN(C)c1cs[c]c1CO + [H]	117.5
methylsulfonyl	CS(=O)(=O)c1cscc1CO	CS(=O)(=O)c1cs[c]c1CO + [H]	118.2
acetoxy	CC(=O)Oc1cscc1CO	CC(=O)Oc1cs[c]c1CO + [H]	118.1
bromo	OCc1cscc1Br	OCc1[c]scc1Br + [H]	117.9
methoxy	COc1cscc1CO	COc1cs[c]c1CO + [H]	117.8
phenyl	OCc1cscc1-c1ccccc1	OCc1[c]scc1-c1ccccc1 + [H]	117.5
acetyl	CC(=O)c1cscc1CO	CC(=O)c1cs[c]c1CO + [H]	118.2
carbamoyl	NC(=O)c1cscc1CO	NC(=O)c1cs[c]c1CO + [H]	118.3
trifluoromethyl	OCc1cscc1C(F)(F)F	OCc1[c]scc1C(F)(F)F + [H]	118.6
mercapto	OCc1cscc1S	OCc1[c]scc1S + [H]	117.4
nitro	O=[N+]([O-])c1cscc1CO	O=[N+]([O-])c1cs[c]c1CO + [H]	118.6
acetamido	CC(=O)Nc1cscc1CO	CC(=O)Nc1cs[c]c1CO + [H]	117.9
aminomethyl	NCc1cscc1CO	NCc1cs[c]c1CO + [H]	117.8
ethynyl	C#Cc1cscc1CO	C#Cc1cs[c]c1CO + [H]	118.2
amino	Nc1cscc1CO	Nc1cs[c]c1CO + [H]	117.6
hydroxy	OCc1cscc1O	OCc1[c]scc1O + [H]	117.5
methoxycarbonyl	COC(=O)c1cscc1CO	COC(=O)c1cs[c]c1CO + [H]	118.4
vinyl	C=Cc1cscc1CO	C=Cc1cs[c]c1CO + [H]	117.6
chloro	OCc1cscc1Cl	OCc1[c]scc1Cl + [H]	118.0
ethyl	CCc1cscc1CO	CCc1cs[c]c1CO + [H]	117.5
cyclopropyl	OCc1cscc1C1CC1	OCc1[c]scc1C1CC1 + [H]	116.5
carboxy	O=C(O)c1cscc1CO	O=C(O)c1cs[c]c1CO + [H]	118.5
cyano	N#Cc1cscc1CO	N#Cc1cs[c]c1CO + [H]	119.6
H	OCc1ccsc1	OCc1[c]scc1 + [H]	117.9
methyl	Cc1cscc1CO	Cc1cs[c]c1CO + [H]	117.5

substituent	molecule	product	bond dissociation enthalpy (kcal/mol)
acetamido	CC(=O)NC1CCN(C2CC2)CC1	CC(=O)NC1[CH]CN(C2CC2)CC1 + [H]	100.8
methylsulfonyl	CS(=O)(=O)C1CCN(C2CC2)CC1	CS(=O)(=O)C1[CH]CN(C2CC2)CC1 + [H]	100.6
aminomethyl	NCC1CCN(C2CC2)CC1	NCC1[CH]CN(C2CC2)CC1 + [H]	100.3
vinyl	C=CC1CCN(C2CC2)CC1	C=CC1[CH]CN(C2CC2)CC1 + [H]	100.7
isopropyl	CC(C)C1CCN(C2CC2)CC1	CC(C)C1[CH]CN(C2CC2)CC1 + [H]	100.2
trifluoromethyl	FC(F)(F)C1CCN(C2CC2)CC1	FC(F)(F)C1[CH]CN(C2CC2)CC1 + [H]	101.4
amino	NC1CCN(C2CC2)CC1	NC1[CH]CN(C2CC2)CC1 + [H]	100.9
methyl	CC1CCN(C2CC2)CC1	CC1[CH]CN(C2CC2)CC1 + [H]	100.6
phenyl	c1ccc(C2CCN(C3CC3)CC2)cc1	[CH]1CN(C2CC2)CCC1c1ccccc1 + [H]	100.2
hydroxymethyl	OCC1CCN(C2CC2)CC1	OCC1[CH]CN(C2CC2)CC1 + [H]	100.4
acetyl	CC(=O)C1CCN(C2CC2)CC1	CC(=O)C1[CH]CN(C2CC2)CC1 + [H]	100.8
tert-butyl	CC(C)(C)C1CCN(C2CC2)CC1	CC(C)(C)C1[CH]CN(C2CC2)CC1 + [H]	99.7
mercapto	SC1CCN(C2CC2)CC1	SC1[CH]CN(C2CC2)CC1 + [H]	99.6
cyano	N#CC1CCN(C2CC2)CC1	N#CC1[CH]CN(C2CC2)CC1 + [H]	101.8
acetoxy	CC(=O)OC1CCN(C2CC2)CC1	CC(=O)OC1[CH]CN(C2CC2)CC1 + [H]	100.9
carbamoyl	NC(=O)C1CCN(C2CC2)CC1	NC(=O)C1[CH]CN(C2CC2)CC1 + [H]	100.2
methoxycarbonyl	COC(=O)C1CCN(C2CC2)CC1	COC(=O)C1[CH]CN(C2CC2)CC1 + [H]	101.0
ethyl	CCC1CCN(C2CC2)CC1	CCC1[CH]CN(C2CC2)CC1 + [H]	95.5
fluoro	FC1CCN(C2CC2)CC1	FC1[CH]CN(C2CC2)CC1 + [H]	101.3
cyclopropyl	C1CC1C1CCN(C2CC2)CC1	[CH]1CN(C2CC2)CCC1C1CC1 + [H]	100.6
carboxy	O=C(O)C1CCN(C2CC2)CC1	O=C(O)C1[CH]CN(C2CC2)CC1 + [H]	101.5
methylthio	CSC1CCN(C2CC2)CC1	CSC1[CH]CN(C2CC2)CC1 + [H]	99.2
chloro	ClC1CCN(C2CC2)CC1	ClC1[CH]CN(C2CC2)CC1 + [H]	99.5
H	C1CCN(C2CC2)CC1	[CH]1CCCN(C2CC2)C1 + [H]	100.3
methoxy	COC1CCN(C2CC2)CC1	COC1[CH]CN(C2CC2)CC1 + [H]	101.3
hydroxy	OC1CCN(C2CC2)CC1	OC1[CH]CN(C2CC2)CC1 + [H]	101.2
formyl	O=CC1CCN(C2CC2)CC1	O=CC1[CH]CN(C2CC2)CC1 + [H]	100.6
ethynyl	C#CC1CCN(C2CC2)CC1	C#CC1[CH]CN(C2CC2)CC1 + [H]	101.5
nitro	O=[N+]([O-])C1CCN(C2CC2)CC1	O=[N+]([O-])C1[CH]CN(C2CC2)CC1 + [H]	100.8
dimethylamino	CN(C)C1CCN(C2CC2)CC1	CN(C)C1[CH]CN(C2CC2)CC1 + [H]	100.3

**Proton affinity**

substituent	molecule	product	proton affinity (kcal/mol)
vinyl	C=CCNC(=O)c1cccc(OC(C)=O)c1	C=CCNC(=[OH+])c1cccc(OC(C)=O)c1	220.2
acetoxy	CC(=O)OCNC(=O)c1cccc(OC(C)=O)c1	CC(=O)OCNC(=[OH+])c1cccc(OC(C)=O)c1	216.6
cyclopropyl	CC(=O)Oc1cccc(C(=O)NCC2CC2)c1	CC(=O)Oc1cccc(C(=[OH+])NCC2CC2)c1	221.5
carboxy	CC(=O)Oc1cccc(C(=O)NCC(=O)O)c1	CC(=O)Oc1cccc(C(=[OH+])NCC(=O)O)c1	217.8
methoxycarbonyl	COC(=O)CNC(=O)c1cccc(OC(C)=O)c1	COC(=O)CNC(=[OH+])c1cccc(OC(C)=O)c1	217.8
formyl	CC(=O)Oc1cccc(C(=O)NCC=O)c1	CC(=O)Oc1cccc(C(=[OH+])NCC=O)c1	217.3
acetyl	CC(=O)CNC(=O)c1cccc(OC(C)=O)c1	CC(=O)CNC(=[OH+])c1cccc(OC(C)=O)c1	220.1
chloro	CC(=O)Oc1cccc(C(=O)NCCl)c1	CC(=O)Oc1cccc(C(=[OH+])NCCl)c1	211.4
bromo	CC(=O)Oc1cccc(C(=O)NCBr)c1	CC(=O)Oc1cccc(C(=[OH+])NCBr)c1	211.8
H	CNC(=O)c1cccc(OC(C)=O)c1	CNC(=[OH+])c1cccc(OC(C)=O)c1	219.3
cyano	CC(=O)Oc1cccc(C(=O)NCC#N)c1	CC(=O)Oc1cccc(C(=[OH+])NCC#N)c1	208.7
ethynyl	C#CCNC(=O)c1cccc(OC(C)=O)c1	C#CCNC(=[OH+])c1cccc(OC(C)=O)c1	217.0
fluoro	CC(=O)Oc1cccc(C(=O)NCF)c1	CC(=O)Oc1cccc(C(=[OH+])NCF)c1	210.6
methylsulfonyl	CC(=O)Oc1cccc(C(=O)NCS(C)(=O)=O)c1	CC(=O)Oc1cccc(C(=[OH+])NCS(C)(=O)=O)c1	211.9
acetamido	CC(=O)NCNC(=O)c1cccc(OC(C)=O)c1	CC(=O)NCNC(=[OH+])c1cccc(OC(C)=O)c1	228.9
isopropyl	CC(=O)Oc1cccc(C(=O)NCC(C)C)c1	CC(=O)Oc1cccc(C(=[OH+])NCC(C)C)c1	221.3
methylthio	CSCNC(=O)c1cccc(OC(C)=O)c1	CSCNC(=[OH+])c1cccc(OC(C)=O)c1	216.6
methoxy	COCNC(=O)c1cccc(OC(C)=O)c1	COCNC(=[OH+])c1cccc(OC(C)=O)c1	217.9
nitro	CC(=O)Oc1cccc(C(=O)NC[N+](=O)[O-])c1	CC(=O)Oc1cccc(C(=[OH+])NC[N+](=O)[O-])c1	206.2
mercapto	CC(=O)Oc1cccc(C(=O)NCS)c1	CC(=O)Oc1cccc(C(=[OH+])NCS)c1	214.7
carbamoyl	CC(=O)Oc1cccc(C(=O)NCC(N)=O)c1	CC(=O)Oc1cccc(C(=[OH+])NCC(N)=O)c1	224.5
methyl	CCNC(=O)c1cccc(OC(C)=O)c1	CCNC(=[OH+])c1cccc(OC(C)=O)c1	220.0
aminomethyl	CC(=O)Oc1cccc(C(=O)NCCN)c1	CC(=O)Oc1cccc(C(=[OH+])NCCN)c1	225.2
hydroxy	CC(=O)Oc1cccc(C(=O)NCO)c1	CC(=O)Oc1cccc(C(=[OH+])NCO)c1	215.2
trifluoromethyl	CC(=O)Oc1cccc(C(=O)NCC(F)(F)F)c1	CC(=O)Oc1cccc(C(=[OH+])NCC(F)(F)F)c1	211.3
amino	CC(=O)Oc1cccc(C(=O)NCN)c1	CC(=O)Oc1cccc(C(=[OH+])NCN)c1	224.0
tert-butyl	CC(=O)Oc1cccc(C(=O)NCC(C)(C)C)c1	CC(=O)Oc1cccc(C(=[OH+])NCC(C)(C)C)c1	221.5
ethyl	CCCNC(=O)c1cccc(OC(C)=O)c1	CCCNC(=[OH+])c1cccc(OC(C)=O)c1	220.7
hydroxymethyl	CC(=O)Oc1cccc(C(=O)NCCO)c1	CC(=O)Oc1cccc(C(=[OH+])NCCO)c1	221.3